A distorted molecule, calculated positions (Å) and forces (eV/Å, ±0.009). Atoms in the order of the SMILES, hydrogens last

N/C=C\OCS

Energy above the relaxed shape: 2.243 eV

| atom | x (Å) | y (Å) | z (Å) | Fx (eV/Å) | Fy (eV/Å) | Fz (eV/Å) |
| --- | --- | --- | --- | --- | --- | --- |
| N1 | 2.083 | -0.688 | 0.317 | -0.857 | -9.360 | 3.571 |
| C2 | 0.754 | -1.120 | 0.824 | 6.984 | -1.748 | -0.476 |
| C3 | -0.173 | -0.271 | 0.904 | -8.383 | -0.515 | 2.896 |
| O4 | -0.236 | 0.954 | 0.425 | 6.204 | 0.385 | 3.436 |
| C5 | -1.164 | 1.405 | -0.263 | -5.116 | 1.706 | -6.078 |
| S6 | -1.023 | 0.697 | -2.150 | -0.029 | 0.235 | 0.741 |
| H7 | 2.151 | 0.097 | -0.125 | 0.188 | 5.477 | -3.519 |
| H8 | 2.634 | -1.527 | -0.075 | -1.287 | 2.414 | 0.687 |
| H9 | 0.791 | -2.061 | 1.424 | -0.350 | 0.975 | -0.931 |
| H10 | -1.207 | -0.638 | 1.498 | 2.640 | 1.104 | -1.623 |
| H11 | -2.163 | 1.011 | -0.075 | -0.078 | 0.331 | 0.574 |
| H12 | -1.147 | 2.518 | -0.480 | 0.115 | -1.437 | 0.688 |
| H13 | -1.109 | -0.609 | -1.799 | -0.030 | 0.431 | 0.033 |